## Reaction thermochemistry (calculated, gas phase, 298.15 K, ±0.6 kcal/mol)

{"reaction": "Fc1ccc(Br)nn1 + Cl -> Fc1ccc(Cl)nn1 + Br", "delta_h_kcal_per_mol": 0.6, "gibbs_energy_of_reaction_kcal_per_mol": 0.7}
{"reaction": "Fc1ccc(Br)nn1 + ClCl -> Fc1cc(Cl)c(Br)nn1 + Cl", "delta_h_kcal_per_mol": -26.0, "gibbs_energy_of_reaction_kcal_per_mol": -25.4}
{"reaction": "Fc1ccc(Br)nn1 + O[N+](=O)[O-] -> O=[N+]([O-])c1cc(F)nnc1Br + O", "delta_h_kcal_per_mol": -18.2, "gibbs_energy_of_reaction_kcal_per_mol": -17.0}
{"reaction": "Fc1ccc(Br)nn1 + O[N+](=O)[O-] -> O=[N+]([O-])c1cc(Br)nnc1F + O", "delta_h_kcal_per_mol": -18.0, "gibbs_energy_of_reaction_kcal_per_mol": -16.8}
{"reaction": "Fc1ccc(Br)nn1 + ClCl -> Fc1nnc(Br)cc1Cl + Cl", "delta_h_kcal_per_mol": -25.5, "gibbs_energy_of_reaction_kcal_per_mol": -25.0}